Electron affinities of radicals (calculated, gas phase, 298.15 K, machine-learned potential, ±1.9 kJ/mol)

| radical | anion | electron affinity (kJ/mol) |
| --- | --- | --- |
| CNS(=O)(=O)[CH]N | CNS(=O)(=O)[CH-]N | 141 |
| CNS(=O)(=O)[CH]C1CC1 | CNS(=O)(=O)[CH-]C1CC1 | 185 |
| CNS(=O)(=O)[CH]C(C)C | CNS(=O)(=O)[CH-]C(C)C | 192 |
| C[CH]S(=O)(=O)NCF | C[CH-]S(=O)(=O)NCF | 196 |
| C[CH]S(=O)(=O)NCS | C[CH-]S(=O)(=O)NCS | 197 |
| C[CH]S(=O)(=O)NCSC | C[CH-]S(=O)(=O)NCSC | 201 |
| CNS(=O)(=O)C[NH] | CNS(=O)(=O)C[NH-] | 209 |
| C[CH]S(=O)(=O)NCO | C[CH-]S(=O)(=O)NCO | 211 |
| [CH2]S(=O)(=O)NCN(C)C | [CH2-]S(=O)(=O)NCN(C)C | 212 |
| CNS(=O)(=O)[CH]Cl | CNS(=O)(=O)[CH-]Cl | 224 |
| CNS(=O)(=O)[CH]Br | CNS(=O)(=O)[CH-]Br | 237 |
| C[N]S(=O)(=O)CC1CC1 | C[N-]S(=O)(=O)CC1CC1 | 273 |
| [CH2]C(=O)CS(=O)(=O)NC | [CH2-]C(=O)CS(=O)(=O)NC | 275 |
| C[N]S(=O)(=O)CC(C)C | C[N-]S(=O)(=O)CC(C)C | 276 |
| CNS(=O)(=O)[CH]C(N)=O | CNS(=O)(=O)[CH-]C(N)=O | 279 |
| CCS(=O)(=O)NC[S] | CCS(=O)(=O)NC[S-] | 284 |
| C[N]S(=O)(=O)CN | C[N-]S(=O)(=O)CN | 286 |
| CCS(=O)(=O)NC[O] | CCS(=O)(=O)NC[O-] | 289 |
| CNS(=O)(=O)[CH]C(C)=O | CNS(=O)(=O)[CH-]C(C)=O | 292 |
| CN(C)C[N]S(C)(=O)=O | CN(C)C[N-]S(C)(=O)=O | 292 |
| CCS(=O)(=O)[N]CS | CCS(=O)(=O)[N-]CS | 307 |
| C[N]S(=O)(=O)CCl | C[N-]S(=O)(=O)CCl | 310 |
| CCS(=O)(=O)[N]CSC | CCS(=O)(=O)[N-]CSC | 312 |
| C[N]S(=O)(=O)CBr | C[N-]S(=O)(=O)CBr | 313 |
| C[N]S(=O)(=O)CC(C)=O | C[N-]S(=O)(=O)CC(C)=O | 315 |
| CCS(=O)(=O)[N]CO | CCS(=O)(=O)[N-]CO | 320 |
| C[N]S(=O)(=O)CC(N)=O | C[N-]S(=O)(=O)CC(N)=O | 333 |
| CCS(=O)(=O)[N]CF | CCS(=O)(=O)[N-]CF | 336 |
| CNS(=O)(=O)CC([NH])=O | CNS(=O)(=O)CC([NH-])=O | 365 |